Calculated conformers (gas phase, atoms numbered as in the SMILES, hydrogens last, ±0.004 eV)

CC(C)(C)c1nccc(F)c1C(N)=O:

conformer  shape                                                         ΔE (eV)
1          C1-C2-C5-N6 141°; C9-C11-C12-N13 -70°; C11-C12-N13-H26 170°   0.000
2          C1-C2-C5-N6 -177°; C9-C11-C12-N13 81°; C11-C12-N13-H26 -169°  0.045
3          C1-C2-C5-N6 34°; C9-C11-C12-N13 94°; C11-C12-N13-H26 -170°    0.058

N[C@@H]1NCCCC[C@@H]1[C@@H](O)c1cnccn1:

conformer  shape                                                                                                                                           ΔE (eV)
1          H17-N1-C2-N3 -59°; C7-C8-C9-O10 -72°; C8-C9-O10-H31 120°; C8-C9-C11-C12 65°; hydrogen bond O10-H···N16 1.97 Å                                   0.000
2          H17-N1-C2-N3 -57°; C7-C8-C9-O10 -56°; C8-C9-O10-H31 -46°; C8-C9-C11-C12 -119°; hydrogen bond O10-H···N1 1.93 Å                                  0.003
3          H17-N1-C2-N3 178°; C7-C8-C9-O10 -54°; C8-C9-O10-H31 116°; C8-C9-C11-C12 65°; hydrogen bond O10-H···N16 1.97 Å                                   0.088
4          H17-N1-C2-N3 177°; C7-C8-C9-O10 -57°; C8-C9-O10-H31 111°; C8-C9-C11-C12 67°; hydrogen bond N1-H···O10 2.14 Å; hydrogen bond O10-H···N16 1.98 Å  0.106

N[C@@H]1NCCCC[C@@H]1[C@H](O)c1cnccn1:

conformer  shape                                                                                                                                             ΔE (eV)
1          H17-N1-C2-N3 59°; C7-C8-C9-O10 -60°; C8-C9-O10-H31 -39°; C8-C9-C11-C12 126°; hydrogen bond O10-H···N1 1.90 Å                                      0.000
2          H17-N1-C2-N3 -165°; C7-C8-C9-O10 177°; C8-C9-O10-H31 28°; C8-C9-C11-C12 86°; hydrogen bond O10-H···N1 1.83 Å                                      0.009
3          H17-N1-C2-N3 55°; C7-C8-C9-O10 -63°; C8-C9-O10-H31 -42°; C8-C9-C11-C12 121°; hydrogen bond O10-H···N1 1.91 Å                                      0.012
4          H17-N1-C2-N3 -56°; C7-C8-C9-O10 -98°; C8-C9-O10-H31 -62°; C8-C9-C11-C12 180°; hydrogen bond O10-H···N1 1.98 Å                                     0.084
5          H17-N1-C2-N3 -61°; C7-C8-C9-O10 -70°; C8-C9-O10-H31 -123°; C8-C9-C11-C12 -62°; hydrogen bond N1-H···O10 2.27 Å; hydrogen bond O10-H···N16 1.96 Å  0.092

N[C@@H]1NCCCC[C@H]1[C@H](O)c1cnccn1:

conformer  shape                                                                                                           ΔE (eV)
1          H17-N1-C2-N3 -54°; C7-C8-C9-O10 -171°; C8-C9-O10-H31 -35°; C8-C9-C11-C12 92°; hydrogen bond O10-H···N1 1.84 Å   0.000
2          H17-N1-C2-N3 -55°; C7-C8-C9-O10 56°; C8-C9-O10-H31 -114°; C8-C9-C11-C12 -67°; hydrogen bond O10-H···N16 1.99 Å  0.054
3          H17-N1-C2-N3 62°; C7-C8-C9-O10 57°; C8-C9-O10-H31 -109°; C8-C9-C11-C12 -71°; hydrogen bond O10-H···N16 2.02 Å   0.091
4          H17-N1-C2-N3 63°; C7-C8-C9-O10 -169°; C8-C9-O10-H31 -45°; C8-C9-C11-C12 -102°; hydrogen bond O10-H···N1 1.89 Å  0.094
5          H17-N1-C2-N3 -44°; C7-C8-C9-O10 67°; C8-C9-O10-H31 -121°; C8-C9-C11-C12 -63°; hydrogen bond O10-H···N16 1.98 Å  0.102